## Torsional profiles (calculated, isolated molecules, the rest relaxed at each angle, atoms numbered as in the SMILES, hydrogens last, ±0.4 kJ/mol)

### Sc1ccccc1

H8-S1-C2-C3 angle (degrees): energy (kJ/mol)
- 0: 0
- 15: 0
- 30: 1
- 45: 2
- 60: 2
- 75: 3
- 90: 3
- 105: 3
- 120: 3
- 135: 2
- 150: 1
- 165: 0
- 180: 0
- 195: 0
- 210: 1
- 225: 2
- 240: 3
- 255: 3
- 270: 3
- 285: 3
- 300: 2
- 315: 2
- 330: 1
- 345: 0

### N#CC[C@@H](N)[SiH3]

C2-C3-C4-N5 angle (degrees): energy (kJ/mol)
- 0: 23
- 15: 21
- 30: 14
- 45: 8
- 60: 5
- 75: 7
- 90: 11
- 105: 16
- 120: 16
- 135: 12
- 150: 7
- 165: 3
- 180: 3
- 195: 6
- 210: 11
- 225: 16
- 240: 16
- 255: 12
- 270: 6
- 285: 1
- 300: 0
- 315: 4
- 330: 12
- 345: 20